Isomers (calculated, isolated molecules, 298.15 K):

C9H14 (±0.8 kJ/mol)

isomer                    relative enthalpy (kJ/mol)
C#CC[C@@H]1CC[C@@H](C)C1  0
C#CC[C@@H]1CC[C@H](C)C1   0

C11H11NO3 (±3 kJ/mol)

isomer                                          relative enthalpy (kJ/mol)
CC(=O)OCC(=O)/N=C/c1ccccc1                      0
CC(=O)OCC(=O)/C=C/c1ccncc1                      47
COc1ccc(COc2cnco2)cc1                           145
C#CCOC(=O)OCc1ccc(N)cc1                         153
COC(=O)/C=C/C=N/Oc1ccccc1                       209
O=[N+]([O-])c1ccc([C@@H]2C[C@H]2[C@@H]2CO2)cc1  450